# Bonds broken and formed (calculated, gas phase, 298.15 K, bond dissociation enthalpies in kJ/mol, machine-learned potential, ±2 kJ/mol)

O=C(CC1CC1)N=CCl + Cl → O=C(N=CCl)C(Cl)C1CC1 + [H][H]
Broken: C-H in O=C(CC1CC1)N=CCl 372.9, Cl-H in Cl 431.1
Formed: C-Cl in O=C(N=CCl)C(Cl)C1CC1 298.3, H-H in [H][H] 435.4
ΔH = 804.0 - 733.7 = 70.3 kJ/mol

C#CCC=NCC#C + C → C#CCC=NC + C#CC
Broken: N-C in C#CCC=NCC#C 260.4, C-H in C 438.0
Formed: N-C in C#CCC=NC 314.9, C-H in C#CC 382.9
ΔH = 698.4 - 697.8 = 0.6 kJ/mol

CSCC(=O)c1cccc(C#N)c1 + [H][H] → N#Cc1cccc(C=O)c1 + CSC
Broken: C-C in CSCC(=O)c1cccc(C#N)c1 324.3, H-H in [H][H] 435.4
Formed: C-H in N#Cc1cccc(C=O)c1 382.6, C-H in CSC 391.1
ΔH = 759.7 - 773.7 = -14.0 kJ/mol